# Computed conformers (isolated molecules, atoms numbered as in the SMILES, hydrogens last, ±0.4 kJ/mol)

## COc1ccc([C@@H]2C[C@@H]2/C=C\C(F)(F)F)cc1

conformer,shape,ΔE (kJ/mol)
1,C1-O2-C3-C4 -179°; C5-C6-C7-C8 146°; C8-C9-C10-C11 147°; C10-C11-C12-F13 60°,0.0
2,C1-O2-C3-C4 0°; C5-C6-C7-C8 143°; C8-C9-C10-C11 152°; C10-C11-C12-F13 146°,2.5
3,C1-O2-C3-C4 0°; C5-C6-C7-C8 -37°; C8-C9-C10-C11 149°; C10-C11-C12-F13 132°,2.7
4,C1-O2-C3-C4 -1°; C5-C6-C7-C8 143°; C8-C9-C10-C11 150°; C10-C11-C12-F13 10°,2.9
5,C1-O2-C3-C4 1°; C5-C6-C7-C8 153°; C8-C9-C10-C11 71°; C10-C11-C12-F13 32°,13.1

## COc1ccc([C@@H]2C[C@H]2/C=C/C(F)(F)F)cc1

conformer,shape,ΔE (kJ/mol)
1,C1-O2-C3-C4 179°; C5-C6-C7-C8 133°; C8-C9-C10-C11 25°; C10-C11-C12-F13 1°,0.0
2,C1-O2-C3-C4 -1°; C5-C6-C7-C8 115°; C8-C9-C10-C11 -14°; C10-C11-C12-F13 -120°,0.1
3,C1-O2-C3-C4 -179°; C5-C6-C7-C8 -58°; C8-C9-C10-C11 88°; C10-C11-C12-F13 120°,0.2
4,C1-O2-C3-C4 1°; C5-C6-C7-C8 139°; C8-C9-C10-C11 85°; C10-C11-C12-F13 -121°,0.4
5,C1-O2-C3-C4 -1°; C5-C6-C7-C8 130°; C8-C9-C10-C11 35°; C10-C11-C12-F13 122°,0.4

## COc1ccc([C@@H]2C[C@H]2/C=C\C(F)(F)F)cc1

conformer,shape,ΔE (kJ/mol)
1,C1-O2-C3-C4 -179°; C5-C6-C7-C8 33°; C8-C9-C10-C11 -148°; C10-C11-C12-F13 178°,0.0
2,C1-O2-C3-C4 -1°; C5-C6-C7-C8 120°; C8-C9-C10-C11 -152°; C10-C11-C12-F13 -178°,0.6
3,C1-O2-C3-C4 1°; C5-C6-C7-C8 -52°; C8-C9-C10-C11 -153°; C10-C11-C12-F13 64°,1.1
4,C1-O2-C3-C4 0°; C5-C6-C7-C8 -39°; C8-C9-C10-C11 -150°; C10-C11-C12-F13 -178°,1.2

## COc1ccc([C@@H]2C[C@H]2/C=C\CC#N)cc1

conformer,shape,ΔE (kJ/mol)
1,C1-O2-C3-C4 -180°; C5-C6-C7-C8 -50°; C8-C9-C10-C11 -153°; C10-C11-C12-C13 -72°,0.0
2,C1-O2-C3-C4 0°; C5-C6-C7-C8 -153°; C8-C9-C10-C11 128°; C10-C11-C12-C13 -102°,0.4
3,C1-O2-C3-C4 -179°; C5-C6-C7-C8 132°; C8-C9-C10-C11 -153°; C10-C11-C12-C13 -73°,1.2
4,C1-O2-C3-C4 1°; C5-C6-C7-C8 27°; C8-C9-C10-C11 -151°; C10-C11-C12-C13 120°,1.7
5,C1-O2-C3-C4 0°; C5-C6-C7-C8 26°; C8-C9-C10-C11 127°; C10-C11-C12-C13 -103°,1.7

## COc1ccc([C@@H]2C[C@@H]2/C=C\CC(=O)O)cc1

conformer,shape,ΔE (kJ/mol)
1,C1-O2-C3-C4 1°; C5-C6-C7-C8 136°; C8-C9-C10-C11 158°; C10-C11-C12-C13 78°; C11-C12-C13-O14 -7°,0.0
2,C1-O2-C3-C4 1°; C5-C6-C7-C8 136°; C8-C9-C10-C11 160°; C10-C11-C12-C13 86°; C11-C12-C13-O14 -16°,0.1
3,C1-O2-C3-C4 0°; C5-C6-C7-C8 -43°; C8-C9-C10-C11 156°; C10-C11-C12-C13 76°; C11-C12-C13-O14 -9°,0.2
4,C1-O2-C3-C4 -180°; C5-C6-C7-C8 144°; C8-C9-C10-C11 146°; C10-C11-C12-C13 130°; C11-C12-C13-O14 6°,1.9

## COc1ccc([C@@H]2C[C@H]2/C=C/CC(=O)O)cc1

conformer,shape,ΔE (kJ/mol)
1,C1-O2-C3-C4 0°; C5-C6-C7-C8 30°; C8-C9-C10-C11 -18°; C10-C11-C12-C13 -115°; C11-C12-C13-O14 118°,0.0
2,C1-O2-C3-C4 -180°; C5-C6-C7-C8 -49°; C8-C9-C10-C11 94°; C10-C11-C12-C13 127°; C11-C12-C13-O14 13°,2.0
3,C1-O2-C3-C4 180°; C5-C6-C7-C8 -41°; C8-C9-C10-C11 -149°; C10-C11-C12-C13 -17°; C11-C12-C13-O14 80°,3.3
4,C1-O2-C3-C4 -179°; C5-C6-C7-C8 144°; C8-C9-C10-C11 92°; C10-C11-C12-C13 -118°; C11-C12-C13-O14 121°,3.7
5,C1-O2-C3-C4 178°; C5-C6-C7-C8 136°; C8-C9-C10-C11 45°; C10-C11-C12-C13 127°; C11-C12-C13-O14 9°,3.8